Electron affinities of radicals, computed (gas phase, 298.15 K, ±0.6 kcal/mol)

radical,anion,electron affinity (kcal/mol)
[CH2]C(=O)Nc1cnc(Br)cn1,[CH2-]C(=O)Nc1cnc(Br)cn1,55.8
CC(=O)[N]c1cnc(Br)cn1,CC(=O)[N-]c1cnc(Br)cn1,78.2
[CH2]C(=O)Nc1cnc(C(=O)O)cn1,[CH2-]C(=O)Nc1cnc(C(=O)O)cn1,62.9
CC(=O)[N]c1cnc(C(=O)O)cn1,CC(=O)[N-]c1cnc(C(=O)O)cn1,84.7
CC(=O)Nc1cnc(C([O])=O)cn1,CC(=O)Nc1cnc(C(=O)[O-])cn1,87.1
[CH2]C(=O)Nc1cnc(C(C)(C)C)cn1,[CH2-]C(=O)Nc1cnc(C(C)(C)C)cn1,50.4
CC(=O)[N]c1cnc(C(C)(C)C)cn1,CC(=O)[N-]c1cnc(C(C)(C)C)cn1,71.1
[CH2]C(=O)Nc1cnc(C(C)=O)cn1,[CH2-]C(=O)Nc1cnc(C(C)=O)cn1,58.6
CC(=O)[N]c1cnc(C(C)=O)cn1,CC(=O)[N-]c1cnc(C(C)=O)cn1,78.4
[CH2]C(=O)c1cnc(NC(C)=O)cn1,[CH2-]C(=O)c1cnc(NC(C)=O)cn1,51.3
[CH2]C(=O)Nc1cnc(C(N)=O)cn1,[CH2-]C(=O)Nc1cnc(C(N)=O)cn1,57.7
CC(=O)[N]c1cnc(C(N)=O)cn1,CC(=O)[N-]c1cnc(C(N)=O)cn1,80.4
CC(=O)Nc1cnc(C([NH])=O)cn1,CC(=O)Nc1cnc(C([NH-])=O)cn1,72.6
[CH2]C(=O)Nc1cnc(CN)cn1,[CH2-]C(=O)Nc1cnc(CN)cn1,52.7
CC(=O)[N]c1cnc(CN)cn1,CC(=O)[N-]c1cnc(CN)cn1,73.4
CC(=O)Nc1cnc(C[NH])cn1,CC(=O)Nc1cnc(C[NH-])cn1,31.6
[CH2]C(=O)Nc1cnc(Cl)cn1,[CH2-]C(=O)Nc1cnc(Cl)cn1,55.2
CC(=O)[N]c1cnc(Cl)cn1,CC(=O)[N-]c1cnc(Cl)cn1,77.3
[CH2]C(=O)Nc1cnc(F)cn1,[CH2-]C(=O)Nc1cnc(F)cn1,53.1
CC(=O)[N]c1cnc(F)cn1,CC(=O)[N-]c1cnc(F)cn1,75.2
[CH2]C(=O)Nc1cnc(N)cn1,[CH2-]C(=O)Nc1cnc(N)cn1,46.6
CC(=O)[N]c1cnc(N)cn1,CC(=O)[N-]c1cnc(N)cn1,63.0
CC(=O)Nc1cnc([NH])cn1,CC(=O)Nc1cnc([NH-])cn1,55.0
[CH2]C(=O)Nc1cnc(NC(C)=O)cn1,[CH2-]C(=O)Nc1cnc(NC(C)=O)cn1,51.3
CC(=O)[N]c1cnc(NC(C)=O)cn1,CC(=O)[N-]c1cnc(NC(C)=O)cn1,70.7
[CH2]C(=O)Nc1cnc(OC(C)=O)cn1,[CH2-]C(=O)Nc1cnc(OC(C)=O)cn1,52.6
CC(=O)[N]c1cnc(OC(C)=O)cn1,CC(=O)[N-]c1cnc(OC(C)=O)cn1,73.6
[CH2]C(=O)Oc1cnc(NC(C)=O)cn1,[CH2-]C(=O)Oc1cnc(NC(C)=O)cn1,57.4